Tautomers, calculated (gas phase, 298.15 K, ±0.03 eV):

| tautomer A | tautomer B | ΔH (A to B) (eV) | ΔG (A to B) (eV) | B at equilibrium (%) |
| --- | --- | --- | --- | --- |
| C=C(O)OC1CCCC1C=[N+]=[N-] | CC(=O)OC1CCCC1C=[N+]=[N-] | -1.126 | -1.138 | >99 |
| C=C(O)NCNC(O)=C(N)C(C)(C)C | CC(=O)NCNC(=O)C(N)C(C)(C)C | -2.320 | -2.388 | >99 |
| CC(=O)NCN=C(O)C(N)C(C)(C)C | CC(=O)NCNC(=O)C(N)C(C)(C)C | -0.539 | -0.571 | >99 |
| C=C(O)NCN=C(O)C(N)C(C)(C)C | CC(=O)NCNC(=O)C(N)C(C)(C)C | -1.713 | -1.761 | >99 |
| CC(=O)NCNC(O)=C(N)C(C)(C)C | CC(=O)NCNC(=O)C(N)C(C)(C)C | -1.147 | -1.189 | >99 |
| CC(C)(C)C=CC(O)=CC1CCC1 | CC(C)(C)C=CC(=O)CC1CCC1 | -0.394 | -0.390 | >99 |
| CC=CC(=O)c1cccc(C(F)(F)F)c1 | C=CCC(=O)c1cccc(C(F)(F)F)c1 | 0.176 | 0.192 | <1 |
| C=CC=C(O)c1cccc(C(F)(F)F)c1 | C=CCC(=O)c1cccc(C(F)(F)F)c1 | -0.285 | -0.299 | >99 |
| COC(O)=CC(O)C(O)OC(F)(F)F | COC(=O)CC(O)C(O)OC(F)(F)F | -1.137 | -1.169 | >99 |
| CC(O)=NCCc1cccc(F)c1 | CC(=O)NCCc1cccc(F)c1 | -0.526 | -0.564 | >99 |
| C=C(O)NCCc1cccc(F)c1 | CC(=O)NCCc1cccc(F)c1 | -1.075 | -1.116 | >99 |